Calculated enthalpies of homolysis (gas phase, 298.15 K, machine-learned potential, ±1.8 kJ/mol):

CSCN

{"bond": "N-H", "radicals_formed": "CSC[NH] + hydrogen atom ([H])", "enthalpy_of_homolysis_kj_per_mol": 421}
{"bond": "C-H", "radicals_formed": "[CH2]SCN + hydrogen atom ([H])", "enthalpy_of_homolysis_kj_per_mol": 391}
{"bond": "C-H", "radicals_formed": "CS[CH]N + hydrogen atom ([H])", "enthalpy_of_homolysis_kj_per_mol": 377}
{"bond": "C-N", "radicals_formed": "[CH2]SC + amino radical ([NH2])", "enthalpy_of_homolysis_kj_per_mol": 333}
{"bond": "C-S", "radicals_formed": "methyl radical ([CH3]) + NC[S]", "enthalpy_of_homolysis_kj_per_mol": 308}
{"bond": "C-S", "radicals_formed": "C[S] + [CH2]N", "enthalpy_of_homolysis_kj_per_mol": 281}

CC(C)(C)CC(F)CO

{"bond": "C-F", "radicals_formed": "CC(C)(C)C[CH]CO + fluorine atom ([F])", "enthalpy_of_homolysis_kj_per_mol": 479}
{"bond": "O-H", "radicals_formed": "CC(C)(C)CC(F)C[O] + hydrogen atom ([H])", "enthalpy_of_homolysis_kj_per_mol": 446}
{"bond": "C-H", "radicals_formed": "[CH2]C(C)(C)CC(F)CO + hydrogen atom ([H])", "enthalpy_of_homolysis_kj_per_mol": 428}
{"bond": "C-H", "radicals_formed": "CC(C)(C)[CH]C(F)CO + hydrogen atom ([H])", "enthalpy_of_homolysis_kj_per_mol": 415}
{"bond": "C-H", "radicals_formed": "CC(C)(C)C[C](F)CO + hydrogen atom ([H])", "enthalpy_of_homolysis_kj_per_mol": 412}
{"bond": "C-O", "radicals_formed": "[CH2]C(F)CC(C)(C)C + hydroxyl radical ([OH])", "enthalpy_of_homolysis_kj_per_mol": 402}
{"bond": "C-H", "radicals_formed": "CC(C)(C)CC(F)[CH]O + hydrogen atom ([H])", "enthalpy_of_homolysis_kj_per_mol": 399}
{"bond": "C-C", "radicals_formed": "[CH2]C(C)(C)C + OC[CH]F", "enthalpy_of_homolysis_kj_per_mol": 385}
{"bond": "C-C", "radicals_formed": "CC(C)(C)C[CH]F + [CH2]O", "enthalpy_of_homolysis_kj_per_mol": 368}
{"bond": "C-C", "radicals_formed": "methyl radical ([CH3]) + C[C](C)CC(F)CO", "enthalpy_of_homolysis_kj_per_mol": 362}
{"bond": "C-C", "radicals_formed": "tert-butyl radical (C[C](C)C) + [CH2]C(F)CO", "enthalpy_of_homolysis_kj_per_mol": 361}

C#CCCC(C)O

{"bond": "C-H", "radicals_formed": "[C]#CCCC(C)O + hydrogen atom ([H])", "enthalpy_of_homolysis_kj_per_mol": 556}
{"bond": "C-C", "radicals_formed": "[C]#C + [CH2]CC(C)O", "enthalpy_of_homolysis_kj_per_mol": 523}
{"bond": "O-H", "radicals_formed": "C#CCCC(C)[O] + hydrogen atom ([H])", "enthalpy_of_homolysis_kj_per_mol": 443}
{"bond": "C-H", "radicals_formed": "C#CCCC([CH2])O + hydrogen atom ([H])", "enthalpy_of_homolysis_kj_per_mol": 427}
{"bond": "C-H", "radicals_formed": "C#CC[CH]C(C)O + hydrogen atom ([H])", "enthalpy_of_homolysis_kj_per_mol": 421}
{"bond": "C-O", "radicals_formed": "C#CCC[CH]C + hydroxyl radical ([OH])", "enthalpy_of_homolysis_kj_per_mol": 402}
{"bond": "C-H", "radicals_formed": "C#CCC[C](C)O + hydrogen atom ([H])", "enthalpy_of_homolysis_kj_per_mol": 391}
{"bond": "C-H", "radicals_formed": "C#C[CH]CC(C)O + hydrogen atom ([H])", "enthalpy_of_homolysis_kj_per_mol": 373}
{"bond": "C-C", "radicals_formed": "C#CC[CH2] + C[CH]O", "enthalpy_of_homolysis_kj_per_mol": 367}
{"bond": "C-C", "radicals_formed": "C#CCC[CH]O + methyl radical ([CH3])", "enthalpy_of_homolysis_kj_per_mol": 361}
{"bond": "C-C", "radicals_formed": "C#C[CH2] + [CH2]C(C)O", "enthalpy_of_homolysis_kj_per_mol": 334}

CSC1CCCOC1

{"bond": "C-H", "radicals_formed": "CSC1C[CH]COC1 + hydrogen atom ([H])", "enthalpy_of_homolysis_kj_per_mol": 419}
{"bond": "C-H", "radicals_formed": "CSC1[CH]CCOC1 + hydrogen atom ([H])", "enthalpy_of_homolysis_kj_per_mol": 416}
{"bond": "C-H", "radicals_formed": "CSC1CC[CH]OC1 + hydrogen atom ([H])", "enthalpy_of_homolysis_kj_per_mol": 406}
{"bond": "C-H", "radicals_formed": "CSC1[CH]OCCC1 + hydrogen atom ([H])", "enthalpy_of_homolysis_kj_per_mol": 406}
{"bond": "C-H", "radicals_formed": "CS[C]1CCCOC1 + hydrogen atom ([H])", "enthalpy_of_homolysis_kj_per_mol": 393}
{"bond": "C-H", "radicals_formed": "[CH2]SC1CCCOC1 + hydrogen atom ([H])", "enthalpy_of_homolysis_kj_per_mol": 391}
{"bond": "C-S", "radicals_formed": "C[S] + [CH]1CCCOC1", "enthalpy_of_homolysis_kj_per_mol": 309}
{"bond": "C-S", "radicals_formed": "methyl radical ([CH3]) + [S]C1CCCOC1", "enthalpy_of_homolysis_kj_per_mol": 308}

C=NOC(C)=O

{"bond": "C-H", "radicals_formed": "[CH]=NOC(C)=O + hydrogen atom ([H])", "enthalpy_of_homolysis_kj_per_mol": 438}
{"bond": "C-H", "radicals_formed": "[CH2]C(=O)ON=C + hydrogen atom ([H])", "enthalpy_of_homolysis_kj_per_mol": 413}
{"bond": "C-C", "radicals_formed": "C=NO[C]=O + methyl radical ([CH3])", "enthalpy_of_homolysis_kj_per_mol": 386}
{"bond": "C-O", "radicals_formed": "C=N[O] + acetyl radical (C[C]=O)", "enthalpy_of_homolysis_kj_per_mol": 301}
{"bond": "N-O", "radicals_formed": "C=[N] + CC([O])=O", "enthalpy_of_homolysis_kj_per_mol": 206}

CC#CCC(N)P(C)C

{"bond": "C-C", "radicals_formed": "methyl radical ([CH3]) + [C]#CCC(N)P(C)C", "enthalpy_of_homolysis_kj_per_mol": 523}
{"bond": "C-C", "radicals_formed": "[C]#CC + [CH2]C(N)P(C)C", "enthalpy_of_homolysis_kj_per_mol": 516}
{"bond": "N-H", "radicals_formed": "CC#CCC([NH])P(C)C + hydrogen atom ([H])", "enthalpy_of_homolysis_kj_per_mol": 415}
{"bond": "C-H", "radicals_formed": "[CH2]P(C)C(N)CC#CC + hydrogen atom ([H])", "enthalpy_of_homolysis_kj_per_mol": 415}
{"bond": "C-H", "radicals_formed": "[CH2]C#CCC(N)P(C)C + hydrogen atom ([H])", "enthalpy_of_homolysis_kj_per_mol": 380}
{"bond": "C-H", "radicals_formed": "CC#CC[C](N)P(C)C + hydrogen atom ([H])", "enthalpy_of_homolysis_kj_per_mol": 369}
{"bond": "C-H", "radicals_formed": "CC#C[CH]C(N)P(C)C + hydrogen atom ([H])", "enthalpy_of_homolysis_kj_per_mol": 368}
{"bond": "C-N", "radicals_formed": "CC#CC[CH]P(C)C + amino radical ([NH2])", "enthalpy_of_homolysis_kj_per_mol": 347}
{"bond": "C-P", "radicals_formed": "CC#CCC(N)[P]C + methyl radical ([CH3])", "enthalpy_of_homolysis_kj_per_mol": 313}
{"bond": "C-C", "radicals_formed": "[CH2]C#CC + CP(C)[CH]N", "enthalpy_of_homolysis_kj_per_mol": 284}
{"bond": "C-P", "radicals_formed": "CC#CC[CH]N + C[P]C", "enthalpy_of_homolysis_kj_per_mol": 272}

CC=C[Si](C)(C)C

{"bond": "C-H", "radicals_formed": "C[C]=C[Si](C)(C)C + hydrogen atom ([H])", "enthalpy_of_homolysis_kj_per_mol": 441}
{"bond": "C-H", "radicals_formed": "CC=[C][Si](C)(C)C + hydrogen atom ([H])", "enthalpy_of_homolysis_kj_per_mol": 432}
{"bond": "C-Si", "radicals_formed": "[CH]=CC + C[Si](C)C", "enthalpy_of_homolysis_kj_per_mol": 427}
{"bond": "C-H", "radicals_formed": "[CH2][Si](C)(C)C=CC + hydrogen atom ([H])", "enthalpy_of_homolysis_kj_per_mol": 424}
{"bond": "C-C", "radicals_formed": "methyl radical ([CH3]) + [CH]=C[Si](C)(C)C", "enthalpy_of_homolysis_kj_per_mol": 411}
{"bond": "C-Si", "radicals_formed": "CC=C[Si](C)C + methyl radical ([CH3])", "enthalpy_of_homolysis_kj_per_mol": 381}
{"bond": "C-H", "radicals_formed": "[CH2]C=C[Si](C)(C)C + hydrogen atom ([H])", "enthalpy_of_homolysis_kj_per_mol": 364}

O=CC1CC(=O)N1

{"bond": "N-H", "radicals_formed": "O=CC1CC(=O)[N]1 + hydrogen atom ([H])", "enthalpy_of_homolysis_kj_per_mol": 455}
{"bond": "C-H", "radicals_formed": "O=CC1[CH]C(=O)N1 + hydrogen atom ([H])", "enthalpy_of_homolysis_kj_per_mol": 423}
{"bond": "C-H", "radicals_formed": "O=[C]C1CC(=O)N1 + hydrogen atom ([H])", "enthalpy_of_homolysis_kj_per_mol": 377}
{"bond": "C-H", "radicals_formed": "O=C[C]1CC(=O)N1 + hydrogen atom ([H])", "enthalpy_of_homolysis_kj_per_mol": 348}
{"bond": "C-C", "radicals_formed": "formyl radical ([CH]=O) + O=C1C[CH]N1", "enthalpy_of_homolysis_kj_per_mol": 338}